**Proton affinities of Cc1ccc(CN)nn1, calculated (isolated molecules, 298.15 K, from a machine-learned potential, ±0.5 kcal/mol)**

ion formed: atom | proton affinity (kcal/mol)
Cc1ccc(CN)[nH+]n1: N | 234.3
Cc1ccc(CN)n[nH+]1: N | 229.3
Cc1ccc(C[NH3+])nn1: N | 226.0